Computed positions (Å) and forces (eV/Å, ±0.009), a distorted molecule. Atoms in the order of the SMILES, hydrogens last

CP(C)/C=N\OC(=O)CC(F)F

Energy above the relaxed shape: 1.467 eV

atom x y z Fx Fy Fz
C1 -0.206 1.227 2.439 0.004 -0.041 -0.010
P2 0.872 2.022 1.184 0.002 0.028 0.000
C3 0.194 3.730 1.222 0.004 0.019 0.008
C4 0.076 1.505 -0.374 0.002 -0.045 0.015
N5 -0.092 0.323 -0.831 -0.029 0.086 -0.063
O6 0.358 -0.619 0.134 -0.010 -0.180 -0.071
C7 0.280 -1.916 -0.284 0.088 -0.043 0.190
O8 0.574 -2.771 0.499 -0.013 -0.071 -0.035
C9 -0.187 -2.165 -1.693 -0.416 -0.140 -1.000
C10 -0.012 -3.615 -2.059 0.055 -0.316 -2.138
F11 1.301 -3.884 -2.262 -1.435 0.079 -0.403
F12 -0.844 -3.917 -3.591 2.238 0.890 4.252
H13 0.040 0.172 2.520 -0.009 0.019 0.003
H14 -1.264 1.340 2.207 0.000 0.004 0.005
H15 0.003 1.710 3.393 -0.002 0.005 0.005
H16 -0.894 3.752 1.160 0.012 -0.002 0.000
H17 0.503 4.202 2.153 -0.003 -0.011 -0.018
H18 0.615 4.310 0.401 -0.008 -0.011 0.013
H19 -0.236 2.269 -1.081 -0.005 0.001 -0.015
H20 -1.238 -1.890 -1.772 0.005 0.024 -0.028
H21 0.357 -1.544 -2.401 -0.026 0.017 0.021
H22 -0.390 -4.312 -1.316 -0.454 -0.313 -0.730